Proton affinities (computed, gas phase, 298.15 K, ±0.6 kcal/mol)

COC1CCC(NC(=O)C[N+](=O)[O-])NCN1

ion formed	atom	proton affinity (kcal/mol)
COC1CCC(NC(=O)C[N+](=O)[O-])[NH2+]CN1	N	229.6
COC1CCC(NC(=O)C[N+](=O)[O-])NC[NH2+]1	N	226.5
COC1CCC(NC(=[OH+])C[N+](=O)[O-])NCN1	O	212.8

COC1CCC(NC(=O)c2cnccn2)C1

ion formed	atom	proton affinity (kcal/mol)
COC1CCC(NC(=O)c2cncc[nH+]2)C1	N	219.9
COC1CCC(NC(=[OH+])c2cnccn2)C1	O	219.4
COC1CCC(NC(=O)c2c[nH+]ccn2)C1	N	215.6